Conformers (calculated, isolated molecules, atoms numbered as in the SMILES, hydrogens last, machine-learned potential, ±0.1 kcal/mol):

CC(=O)OCN(C)/C=C/Oc1ccccc1

conformer	shape	energy above the lowest (kcal/mol)
1	C1-C2-O4-C5 179°; C2-O4-C5-N6 179°; O4-C5-N6-C7 68°; C5-N6-C8-C9 150°; C8-C9-O10-C11 134°	0.00
2	C1-C2-O4-C5 -178°; C2-O4-C5-N6 -180°; O4-C5-N6-C7 69°; C5-N6-C8-C9 147°; C8-C9-O10-C11 -135°	0.22
3	C1-C2-O4-C5 178°; C2-O4-C5-N6 175°; O4-C5-N6-C7 66°; C5-N6-C8-C9 147°; C8-C9-O10-C11 -131°	0.29
4	C1-C2-O4-C5 180°; C2-O4-C5-N6 -178°; O4-C5-N6-C7 -67°; C5-N6-C8-C9 -144°; C8-C9-O10-C11 -10°	2.03
5	C1-C2-O4-C5 178°; C2-O4-C5-N6 -179°; O4-C5-N6-C7 -68°; C5-N6-C8-C9 -145°; C8-C9-O10-C11 -13°	2.04

CCC(=O)OC(=O)CCF

conformer	shape	energy above the lowest (kcal/mol)
1	C1-C2-C3-O4 5°; C2-C3-O5-C6 80°; C3-O5-C6-O7 0°; O5-C6-C8-C9 150°; C6-C8-C9-F10 -69°	0.00
2	C1-C2-C3-O4 -1°; C2-C3-O5-C6 170°; C3-O5-C6-O7 151°; O5-C6-C8-C9 -158°; C6-C8-C9-F10 179°	0.69
3	C1-C2-C3-O4 -2°; C2-C3-O5-C6 164°; C3-O5-C6-O7 140°; O5-C6-C8-C9 -58°; C6-C8-C9-F10 72°	0.76
4	C1-C2-C3-O4 49°; C2-C3-O5-C6 62°; C3-O5-C6-O7 9°; O5-C6-C8-C9 49°; C6-C8-C9-F10 58°	0.76
5	C1-C2-C3-O4 0°; C2-C3-O5-C6 174°; C3-O5-C6-O7 126°; O5-C6-C8-C9 134°; C6-C8-C9-F10 173°	0.77

CC(=O)CC/N=C\C#N

conformer	shape	energy above the lowest (kcal/mol)
1	C1-C2-C4-C5 171°; C2-C4-C5-N6 171°; C4-C5-N6-C7 117°	0.00
2	C1-C2-C4-C5 150°; C2-C4-C5-N6 -72°; C4-C5-N6-C7 -139°	0.45
3	C1-C2-C4-C5 45°; C2-C4-C5-N6 54°; C4-C5-N6-C7 114°	1.07
4	C1-C2-C4-C5 -179°; C2-C4-C5-N6 180°; C4-C5-N6-C7 179°	1.14

C#CN1CSCC[C@@H]2CC[C@@H]21

conformer	shape	energy above the lowest (kcal/mol)
1	differs in other angles	0.00
2	differs in other angles	0.79
3	differs in other angles	1.76
4	differs in other angles	2.62
5	differs in other angles	3.33

C#CN1CSCC[C@@H]2CC[C@H]21

conformer	shape	energy above the lowest (kcal/mol)
1	differs in other angles	0.00
2	differs in other angles	0.20
3	differs in other angles	5.13

CCCOC(=O)c1cccc(S)c1

conformer	shape	energy above the lowest (kcal/mol)
1	C1-C2-C3-O4 64°; C2-C3-O4-C5 -179°; C3-O4-C5-O6 0°; O4-C5-C7-C8 0°; C10-C11-S12-H24 -178°	0.00
2	C1-C2-C3-O4 63°; C2-C3-O4-C5 -178°; C3-O4-C5-O6 -1°; O4-C5-C7-C8 -179°; C10-C11-S12-H24 180°	0.13
3	C1-C2-C3-O4 60°; C2-C3-O4-C5 82°; C3-O4-C5-O6 1°; O4-C5-C7-C8 2°; C10-C11-S12-H24 178°	0.15
4	C1-C2-C3-O4 178°; C2-C3-O4-C5 83°; C3-O4-C5-O6 0°; O4-C5-C7-C8 1°; C10-C11-S12-H24 179°	0.15
5	C1-C2-C3-O4 179°; C2-C3-O4-C5 180°; C3-O4-C5-O6 -1°; O4-C5-C7-C8 0°; C10-C11-S12-H24 -180°	0.16